## Conformers (computed, gas phase, atoms numbered as in the SMILES, hydrogens last, ±0.4 kJ/mol)

### C=C(/C=C\c1cccs1)[Si](C)(C)C

conformer: shape | relative energy (kJ/mol)
- 1: C1-C2-C3-C4 81°; C3-C4-C5-C6 172°; C1-C2-Si10-C11 118° | 0.0
- 2: C1-C2-C3-C4 78°; C3-C4-C5-C6 175°; C1-C2-Si10-C11 117° | 0.1
- 3: C1-C2-C3-C4 101°; C3-C4-C5-C6 -21°; C1-C2-Si10-C11 -3° | 4.7
- 4: C1-C2-C3-C4 94°; C3-C4-C5-C6 -13°; C1-C2-Si10-C11 0° | 4.9
- 5: C1-C2-C3-C4 -121°; C3-C4-C5-C6 28°; C1-C2-Si10-C11 165° | 5.8

### C=C(/C=C/c1cccs1)c1ccc(N)cc1

- 1: C1-C2-C3-C4 -179°; C3-C4-C5-C6 -179°; C1-C2-C10-C11 90°; C12-C13-N14-H26 -26° | 0.0
- 2: C1-C2-C3-C4 170°; C3-C4-C5-C6 5°; C1-C2-C10-C11 -52°; C12-C13-N14-H26 156° | 1.9
- 3: C1-C2-C3-C4 39°; C3-C4-C5-C6 -174°; C1-C2-C10-C11 31°; C12-C13-N14-H26 26° | 3.4
- 4: C1-C2-C3-C4 -180°; C3-C4-C5-C6 0°; C1-C2-C10-C11 91°; C12-C13-N14-H26 157° | 4.8
- 5: C1-C2-C3-C4 180°; C3-C4-C5-C6 0°; C1-C2-C10-C11 91°; C12-C13-N14-H26 -156° | 4.9

### C=C(/C=C\c1cccs1)c1ccc(N)cc1

- 1: C1-C2-C3-C4 -154°; C3-C4-C5-C6 39°; C1-C2-C10-C11 41°; C12-C13-N14-H26 25° | 0.0
- 2: C1-C2-C3-C4 -154°; C3-C4-C5-C6 39°; C1-C2-C10-C11 41°; C12-C13-N14-H26 -157° | 0.1
- 3: C1-C2-C3-C4 -72°; C3-C4-C5-C6 -12°; C1-C2-C10-C11 151°; C12-C13-N14-H26 26° | 5.2
- 4: C1-C2-C3-C4 61°; C3-C4-C5-C6 27°; C1-C2-C10-C11 26°; C12-C13-N14-H26 -28° | 5.2